Reaction thermochemistry (calculated, gas phase, 298.15 K, ±0.03 eV):

reaction	type	ΔH (eV)	Gibbs energy of reaction (eV)
N#Cc1cccc(-c2ccccc2)c1 + O -> NC(=O)c1cccc(-c2ccccc2)c1	addition of water to the C≡N bond	-0.759	-0.263
N#Cc1cccc(C(N)=O)c1 + O -> NC(=O)c1cccc(C(N)=O)c1	addition of water to the C≡N bond	-0.808	-0.315
N#Cc1cccc(C2CC2)c1 + O[N+](=O)[O-] -> N#Cc1ccc([N+](=O)[O-])c(C2CC2)c1 + O	nitration of the aromatic ring with nitric acid	-1.101	-1.039
N#Cc1cccc(C2CCC2)c1 + ClCl -> N#Cc1ccc(Cl)c(C2CCC2)c1 + Cl	chlorination of the aromatic ring	-1.266	-1.237
N#Cc1cccc(C=O)c1 + C#N -> N#Cc1cccc(C(O)C#N)c1	addition of hydrogen cyanide to the carbonyl group	-0.389	0.091
N#Cc1cccc(CCl)c1 + ClCl -> N#Cc1cccc(C(Cl)Cl)c1 + Cl	chlorination of a saturated carbon	-1.109	-1.072
N#Cc1cccc(CO)c1 + ClCl -> N#Cc1ccc(Cl)c(CO)c1 + Cl	chlorination of the aromatic ring	-1.275	-1.245
N#Cc1cccc(Cl)c1 + O[N+](=O)[O-] -> N#Cc1cc(Cl)ccc1[N+](=O)[O-] + O	nitration of the aromatic ring with nitric acid	-0.979	-0.917
NC(=O)c1cccc(Br)c1 + O -> N + O=C(O)c1cccc(Br)c1	hydrolysis of the C(=O)-N bond	0.003	0.010
NC(=O)c1cccc(C(=O)O)c1 + CO -> COC(=O)c1cccc(C(N)=O)c1 + O	esterification with methanol	-0.220	-0.164
NC(=O)c1cccc(C2CC2)c1 + ClCl -> NC(=O)c1cc(Cl)cc(C2CC2)c1 + Cl	chlorination of the aromatic ring	-1.269	-1.249
NC(=O)c1cccc(Cc2ccccc2)c1 + C -> Cc1cccc(Cc2ccccc2)c1 + NC=O	exchange of groups with methane	0.378	0.231